Geometry and vibrations, calculated (gas phase, Å, at the energy minimum)

CO[C@@]1(C(=O)c2cnccc2O)CC[C@H](O)C1, C12H15NO4:

32
CO[C@@]1(C(=O)c2cnccc2O)CC[C@H](O)C1 C12H15NO4
H 2.88 -0.34 1.70
C 1.35 2.49 -3.10
H 0.66 1.93 0.59
C 2.12 -0.88 1.14
H 1.56 2.68 -4.14
H 1.87 4.44 -2.41
C 0.62 1.00 -1.35
C -2.21 -0.77 1.96
C -0.58 -2.07 0.79
H 0.37 -0.50 -3.20
O 0.90 -0.21 1.38
C 0.88 1.23 -2.72
H -2.47 -0.31 2.91
H -0.59 -1.80 2.94
O 0.71 0.30 -3.66
H -2.06 0.50 0.24
H -1.87 -2.89 2.38
H -1.07 1.06 1.60
H 0.27 -2.75 0.77
O -3.40 -1.11 1.24
H -1.27 -2.37 0.01
C 0.12 -0.32 -0.92
C -1.30 -1.99 2.13
H -3.90 -1.72 1.77
O -0.08 -1.20 -1.75
C -1.41 0.18 1.06
N 1.27 3.27 -0.83
C -0.19 -0.61 0.55
C 1.52 3.45 -2.14
C 0.84 2.07 -0.47
H 2.39 -0.86 0.08
H 2.09 -1.91 1.48

Frequencies (harmonic, cm-1): 25, 40, 51, 80, 127, 141, 158, 165, 218, 252, 259, 285, 311, 323, 355, 401, 408, 430, 450, 487, 509, 531, 564, 590, 675, 716, 735, 762, 797, 829, 846, 852, 860, 871, 890, 926, 960, 968, 979, 1008, 1022, 1054, 1062, 1077, 1108, 1130, 1159, 1183, 1206, 1209, 1216, 1234, 1239, 1254, 1285, 1300, 1310, 1332, 1353, 1356, 1364, 1376, 1420, 1426, 1452, 1464, 1476, 1488, 1495, 1507, 1516, 1520, 1620, 1655, 1688, 3014, 3045, 3059, 3076, 3081, 3091, 3107, 3137, 3141, 3144, 3179, 3218, 3227, 3391, 3838
Zero-point energy: 689 kJ/mol
Entropy at 298.15 K (vibrations below 60 cm^-1 counted as 60): 519.5 J/(mol K)
Rotational constants (GHz): 0.869, 0.304, 0.293

CO[C@@]1(C(=O)c2nnc(S)[nH]2)C[C@]1(Cl)CN, C8H11ClN4O2S:

27
CO[C@@]1(C(=O)c2nnc(S)[nH]2)C[C@]1(Cl)CN C8H11ClN4O2S
N -0.05 -0.78 -1.79
Cl 0.31 -1.64 2.65
C -2.76 -0.22 0.20
S 0.22 -2.45 -3.93
C 0.07 0.56 -1.54
H -3.19 0.31 1.05
N 2.51 -0.25 0.83
H 1.79 1.53 1.60
O 0.21 2.35 -0.03
C -0.09 1.19 -0.22
H -1.54 0.53 2.88
H -0.50 1.97 2.38
H -0.33 -1.48 -1.12
H 2.28 0.41 2.87
C 0.40 -0.01 2.00
C 0.23 -0.92 -3.10
H 3.40 0.18 0.62
O -1.46 -0.71 0.54
H -3.36 -1.08 -0.04
H 2.70 -1.20 1.14
C -0.73 0.92 2.28
H -2.72 0.45 -0.66
C 1.82 0.48 1.88
C -0.59 0.31 0.90
H 0.51 -1.89 -5.10
N 0.49 0.25 -3.64
N 0.39 1.19 -2.65

Frequencies (harmonic, cm-1): 30, 44, 66, 87, 101, 119, 139, 162, 169, 170, 182, 215, 262, 279, 289, 298, 324, 344, 365, 407, 482, 524, 531, 555, 602, 605, 642, 692, 708, 779, 834, 856, 898, 921, 935, 961, 1017, 1022, 1037, 1060, 1065, 1069, 1086, 1115, 1174, 1189, 1213, 1231, 1238, 1300, 1328, 1357, 1386, 1435, 1440, 1464, 1466, 1485, 1504, 1510, 1513, 1545, 1656, 1748, 2716, 3016, 3021, 3094, 3112, 3144, 3156, 3248, 3510, 3599, 3619
Zero-point energy: 523 kJ/mol
Entropy at 298.15 K (vibrations below 60 cm^-1 counted as 60): 547.1 J/(mol K)
Rotational constants (GHz): 0.664, 0.285, 0.271